Tautomers, computed (gas phase, 298.15 K, from a machine-learned potential, ±1.9 kJ/mol)

tautomer A: tautomer B, ΔH (A to B) (kJ/mol), ΔG (A to B) (kJ/mol)
C#CCC(C=O)CC(=C)C: C#CCC(=CO)CC(=C)C, 26, 26